Calculated positions (Å), a relaxed molecule. Atoms in no particular order

{"atoms": ["H", "C", "H", "C", "C", "H", "H", "H", "C", "H", "C", "Si", "H", "C", "H", "H", "O", "H", "H", "H", "H", "H"],
 "positions": [[-1.35, -0.059, 3.624], [-0.842, -1.315, 0.595], [0.742, -0.109, 1.441], [2.448, 0.339, -1.593], [-0.767, -1.28, -0.947], [2.251, 0.654, -2.623], [-1.16, 1.347, -0.443], [-1.871, -1.473, 0.92], [-0.276, 0.049, 1.078], [0.53, 1.718, -0.118], [-0.19, 0.904, -0.197], [-1.282, 0.828, 2.443], [-2.658, 1.057, 1.95], [0.154, -0.117, -1.28], [-0.393, -2.206, -1.377], [0.0, 0.272, -2.293], [1.484, -0.593, -1.16], [-0.251, -2.133, 1.002], [-1.751, -1.081, -1.371], [2.481, 1.228, -0.957], [3.413, -0.157, -1.552], [-0.711, 2.126, 2.862]]}

Bonds of each atom but hydrogen, with their lengths:
C2: C5 1.544, H8 1.091, C9 1.554, H18 1.088
C4: H6 1.095, O17 1.409, H20 1.094, H21 1.086
C5: C2 1.544, C14 1.520, H15 1.087, H19 1.090
C9: C2 1.554, H3 1.092, C11 1.538, Si12 1.866
C11: H7 1.094, C9 1.538, H10 1.090, C14 1.528
Si12: H1 1.479, C9 1.866, H13 1.479, H22 1.479
C14: C5 1.520, C11 1.528, H16 1.096, O17 1.418
O17: C4 1.409, C14 1.418

C9 [C@H]: H3, Si12, C11 anticlockwise seen from C2

SMILES: CO[C@H]1CC[C@H]([SiH3])C1

Atoms in the order of the SMILES: C4, O17, C14, C5, C2, C9, Si12, C11